Bond dissociation enthalpies (calculated, isolated molecules, 298.15 K, ±2 kJ/mol)

**C=CC(NC=Cc1ccc(Cl)cc1)[N+](=O)[O-]**

bond	radicals formed	bond dissociation enthalpy (kJ/mol)
C-C	[CH]=CNC(C=C)[N+](=O)[O-] + Clc1cc[c]cc1	493.5
C-H	C=CC(NC=Cc1c[c]c(Cl)cc1)[N+](=O)[O-] + [H]	478.0
C-H	[CH]=CC(NC=Cc1ccc(Cl)cc1)[N+](=O)[O-] + [H]	468.8
C-H	C=CC(NC=Cc1[c]cc(Cl)cc1)[N+](=O)[O-] + [H]	468.2
C-H	C=[C]C(NC=Cc1ccc(Cl)cc1)[N+](=O)[O-] + [H]	464.2
C-H	C=CC(N[C]=Cc1ccc(Cl)cc1)[N+](=O)[O-] + [H]	452.0
C-H	C=CC(NC=[C]c1ccc(Cl)cc1)[N+](=O)[O-] + [H]	436.0
C-N	C=CC([NH])[N+](=O)[O-] + [CH]=Cc1ccc(Cl)cc1	427.8
C-Cl	C=CC(NC=Cc1cc[c]cc1)[N+](=O)[O-] + [Cl]	407.4
N-H	C=CC([N]C=Cc1ccc(Cl)cc1)[N+](=O)[O-] + [H]	352.8
C-C	[CH]=C + O=[N+]([O-])[CH]NC=Cc1ccc(Cl)cc1	352.1
C-H	C=C[C](NC=Cc1ccc(Cl)cc1)[N+](=O)[O-] + [H]	320.1
C-N	C=C[CH][N+](=O)[O-] + [NH]C=Cc1ccc(Cl)cc1	222.9
C-N	C=C[CH]NC=Cc1ccc(Cl)cc1 + O=[N+][O-]	171.2

**C=CCC=Cc1cccc(C=O)c1**

bond	radicals formed	bond dissociation enthalpy (kJ/mol)
C-C	[CH]=CCC=C + O=Cc1c[c]ccc1	489.8
C-H	C=CCC=Cc1cc[c]c(C=O)c1 + [H]	475.9
C-H	C=CCC=Cc1c[c]cc(C=O)c1 + [H]	472.4
C-H	C=CCC=Cc1[c]c(C=O)ccc1 + [H]	472.0
C-H	C=CCC=Cc1[c]ccc(C=O)c1 + [H]	469.1
C-H	[CH]=CCC=Cc1cccc(C=O)c1 + [H]	465.3
C-H	C=CC[C]=Cc1cccc(C=O)c1 + [H]	453.5
C-H	C=[C]CC=Cc1cccc(C=O)c1 + [H]	452.3
C-H	C=CCC=[C]c1cccc(C=O)c1 + [H]	436.6
C-C	C=CCC=Cc1c[c]ccc1 + [CH]=O	414.3
C-H	C=CCC=Cc1cccc([C]=O)c1 + [H]	380.6
C-C	[CH2]C=C + [CH]=Cc1cccc(C=O)c1	361.2
C-C	[CH]=C + [CH2]C=Cc1cccc(C=O)c1	340.7
C-H	C=C[CH]C=Cc1cccc(C=O)c1 + [H]	311.4

**Fc1ccc2ccc(Br)cc2n1**

bond	radicals formed	bond dissociation enthalpy (kJ/mol)
C-F	[F] + Brc1ccc2cc[c]nc2c1	527.2
C-H	Fc1ccc2ccc(Br)[c]c2n1 + [H]	487.2
C-H	Fc1[c]cc2ccc(Br)cc2n1 + [H]	482.3
C-H	Fc1ccc2c[c]c(Br)cc2n1 + [H]	479.6
C-H	Fc1c[c]c2ccc(Br)cc2n1 + [H]	474.9
C-H	Fc1ccc2[c]cc(Br)cc2n1 + [H]	473.7
C-Br	Fc1ccc2cc[c]cc2n1 + [Br]	342.4